Enthalpies of homolysis (calculated, gas phase, 298.15 K, some bonds left out, from a machine-learned potential, ±2 kJ/mol)

O=[N+]([O-])c1ccc(-c2ccccc2)o1

bond	radicals formed	enthalpy of homolysis (kJ/mol)
C-C	O=[N+]([O-])c1cc[c]o1 + phenyl radical, [c]1ccccc1	541.2
C-H	O=[N+]([O-])c1[c]cc(-c2ccccc2)o1 + hydrogen atom, [H]	510.7
C-H	O=[N+]([O-])c1c[c]c(-c2ccccc2)o1 + hydrogen atom, [H]	502.9
C-H	O=[N+]([O-])c1ccc(-c2[c]cccc2)o1 + hydrogen atom, [H]	472.3
C-H	O=[N+]([O-])c1ccc(-c2c[c]ccc2)o1 + hydrogen atom, [H]	473.2
C-H	O=[N+]([O-])c1ccc(-c2cc[c]cc2)o1 + hydrogen atom, [H]	473.8
C-N	O=[N+][O-] + [c]1ccc(-c2ccccc2)o1	319.8

O=[N+]([O-])c1ccc(Cc2ccccc2)o1

bond	radicals formed	enthalpy of homolysis (kJ/mol)
C-C	O=[N+]([O-])c1cc[c]o1 + benzyl radical, [CH2]c1ccccc1	427.6
C-C	[CH2]c1ccc([N+](=O)[O-])o1 + phenyl radical, [c]1ccccc1	366.0
C-H	O=[N+]([O-])c1[c]cc(Cc2ccccc2)o1 + hydrogen atom, [H]	509.7
C-H	O=[N+]([O-])c1c[c]c(Cc2ccccc2)o1 + hydrogen atom, [H]	506.3
C-H	O=[N+]([O-])c1ccc([CH]c2ccccc2)o1 + hydrogen atom, [H]	334.9
C-H	O=[N+]([O-])c1ccc(Cc2[c]cccc2)o1 + hydrogen atom, [H]	472.7
C-H	O=[N+]([O-])c1ccc(Cc2c[c]ccc2)o1 + hydrogen atom, [H]	472.4
C-H	O=[N+]([O-])c1ccc(Cc2cc[c]cc2)o1 + hydrogen atom, [H]	473.2
C-N	O=[N+][O-] + [c]1ccc(Cc2ccccc2)o1	320.1

O=[N+]([O-])c1ccc(S)o1

bond	radicals formed	enthalpy of homolysis (kJ/mol)
C-S	O=[N+]([O-])c1cc[c]o1 + sulfanyl radical, [SH]	397.8
C-H	O=[N+]([O-])c1c[c]c(S)o1 + hydrogen atom, [H]	506.2
S-H	O=[N+]([O-])c1ccc([S])o1 + hydrogen atom, [H]	313.4
C-N	O=[N+][O-] + Sc1cc[c]o1	311.5

2-dihydroxyborylfuran, OB(O)c1ccco1

bond	radicals formed	enthalpy of homolysis (kJ/mol)
B-O	hydroxyl radical, [OH] + O[B]c1ccco1	629.2
C-B	O[B]O + [c]1ccco1	540.4
O-H	[O]B(O)c1ccco1 + hydrogen atom, [H]	494.4
C-H	OB(O)c1[c]cco1 + hydrogen atom, [H]	501.9
C-H	OB(O)c1c[c]co1 + hydrogen atom, [H]	501.6
C-H	OB(O)c1cc[c]o1 + hydrogen atom, [H]	499.1